**Deprotonation enthalpies, calculated (isolated molecules, 298.15 K, from a machine-learned potential, ±0.02 eV)**

**C=CC=CC(=O)CO**

| ion formed | atom | deprotonation enthalpy (eV) |
| --- | --- | --- |
| C=CC=CC(=O)[CH-]O | C | 15.218 |
| C=CC=CC(=O)C[O-] | O | 15.880 |

**C=CCS(=O)(=O)NC**

| ion formed | atom | deprotonation enthalpy (eV) |
| --- | --- | --- |
| C=CCS(=O)(=O)[N-]C | N | 15.051 |
| C=C[CH-]S(=O)(=O)NC | C | 15.404 |